Computed geometry (isolated molecules, Å, at the energy minimum)

29
C12H12N4O
C 0.1944 2.9342 1.1659
H -0.2077 -5.0938 1.1131
H 3.3911 -2.9027 0.3507
H 0.6629 -0.1663 2.0124
O -1.2838 5.9631 -1.4266
C 1.6800 -4.1292 0.7725
H 2.0510 -0.9226 -0.2738
H -1.6485 -1.9062 -1.6755
C -1.3652 -0.8673 -1.5359
C 0.3485 0.6799 1.4178
C 1.5619 -1.8356 0.0375
N -0.6206 -0.7659 -0.2877
C -0.3189 0.4902 0.1843
H -0.7661 -0.5390 -2.3883
C -0.4759 2.7540 -0.0344
H 0.3961 3.9231 1.5483
H 2.2651 -4.9973 1.0395
H -1.5432 -3.0937 0.5239
C -0.9560 3.8680 -0.8576
N 0.6018 1.8851 1.8941
N -0.7401 5.0742 -0.5001
N -0.7309 1.5326 -0.5326
C -0.4631 -3.0654 0.4773
H -1.0575 6.8185 -1.0547
C 0.1695 -1.8864 0.0881
H -1.4930 3.6306 -1.7712
C 2.3122 -2.9512 0.3892
H -2.2549 -0.2468 -1.4869
C 0.2907 -4.1839 0.8106

Structure: CN(c1ccccc1)c1cncc(/C=N/O)n1

29
C12H12N4O
N -0.0323 -1.8662 0.6787
H -1.6026 0.9836 -1.2937
H -1.8014 3.1122 -2.5377
H 1.7332 2.5512 0.8714
C -0.9179 1.7975 -1.0972
N 0.7716 -2.0743 -1.9784
C 0.0801 1.6391 -0.1379
C 0.4710 -3.1628 -1.2549
O -0.7739 -3.2647 2.7973
C 0.9566 2.6872 0.1313
C 0.0776 -3.0667 0.0710
H 0.4833 -0.2006 2.5818
C 0.8324 3.8894 -0.5548
C -1.0273 2.9958 -1.7927
H -0.2461 4.9775 -2.0588
C -0.1556 4.0448 -1.5212
N -0.6159 -4.4049 2.0544
H -0.0629 1.4732 2.3693
H -0.5536 -2.5001 2.2217
H 1.5154 4.6993 -0.3424
H -1.2034 0.1300 2.1640
H 0.5570 -4.1231 -1.7429
C 0.2577 -0.7795 -0.0331
H 0.9259 -0.0247 -1.9632
C -0.1715 0.4541 2.0119
H -0.1295 -5.2186 0.3089
C -0.2309 -4.2762 0.8307
N 0.1930 0.4287 0.6014
C 0.6700 -0.9013 -1.3851

Structure: CN(c1ccccc1)c1cncc(/C=N\O)n1